# Calculated conformers (isolated molecules, atoms numbered as in the SMILES, hydrogens last, from a machine-learned potential, ±0.1 kcal/mol)

## CC(=O)N[C@H](Br)[C@@](C)(S)c1cn(CF)nn1

conformer,shape,ΔE (kcal/mol)
1,C1-C2-N4-C5 175°; C2-N4-C5-Br6 -87°; N4-C5-C7-C8 -175°; C5-C7-S9-H25 66°; C5-C7-C10-C11 127°; hydrogen bond N4-H···N16 2.11 Å,0.00
2,C1-C2-N4-C5 -13°; C2-N4-C5-Br6 -79°; N4-C5-C7-C8 -59°; C5-C7-S9-H25 57°; C5-C7-C10-C11 -130°,2.15
3,C1-C2-N4-C5 -170°; C2-N4-C5-Br6 -135°; N4-C5-C7-C8 64°; C5-C7-S9-H25 -58°; C5-C7-C10-C11 -79°,2.55
4,C1-C2-N4-C5 172°; C2-N4-C5-Br6 -95°; N4-C5-C7-C8 -62°; C5-C7-S9-H25 79°; C5-C7-C10-C11 73°,3.37

## CC(=O)N[C@H](C#N)COC(=O)/C(=N/O)n1nnc(SC[N+](=O)[O-])n1

conformer,shape,ΔE (kcal/mol)
1,C1-C2-N4-C5 -174°; C2-N4-C5-C6 -155°; N4-C5-C8-O9 58°; C5-C8-O9-C10 -105°; C8-O9-C10-O11 -13°; hydrogen bond N4-H···N16 2.25 Å,0.00
2,C1-C2-N4-C5 -167°; C2-N4-C5-C6 -164°; N4-C5-C8-O9 65°; C5-C8-O9-C10 -99°; C8-O9-C10-O11 7°,0.77
3,C1-C2-N4-C5 -177°; C2-N4-C5-C6 -149°; N4-C5-C8-O9 -55°; C5-C8-O9-C10 -76°; C8-O9-C10-O11 -11°; hydrogen bond O14-H···N24 1.78 Å,2.05
4,C1-C2-N4-C5 -177°; C2-N4-C5-C6 -134°; N4-C5-C8-O9 53°; C5-C8-O9-C10 -131°; C8-O9-C10-O11 -19°; hydrogen bond O14-H···N24 1.83 Å,2.49
5,C1-C2-N4-C5 -179°; C2-N4-C5-C6 64°; N4-C5-C8-O9 -39°; C5-C8-O9-C10 -66°; C8-O9-C10-O11 0°,3.57

## CC(=O)N[C@H](C#N)COC(=O)/C(=N\O)n1nnc(SC[N+](=O)[O-])n1

conformer,shape,ΔE (kcal/mol)
1,C1-C2-N4-C5 -166°; C2-N4-C5-C6 -159°; N4-C5-C8-O9 61°; C5-C8-O9-C10 -97°; C8-O9-C10-O11 -6°; hydrogen bond N4-H···O14 2.30 Å,0.00
2,C1-C2-N4-C5 -173°; C2-N4-C5-C6 -150°; N4-C5-C8-O9 52°; C5-C8-O9-C10 102°; C8-O9-C10-O11 8°,1.81
3,C1-C2-N4-C5 10°; C2-N4-C5-C6 -139°; N4-C5-C8-O9 -64°; C5-C8-O9-C10 -178°; C8-O9-C10-O11 -5°,1.96
4,C1-C2-N4-C5 -175°; C2-N4-C5-C6 -157°; N4-C5-C8-O9 60°; C5-C8-O9-C10 165°; C8-O9-C10-O11 5°,2.47
5,C1-C2-N4-C5 176°; C2-N4-C5-C6 -151°; N4-C5-C8-O9 -176°; C5-C8-O9-C10 -150°; C8-O9-C10-O11 -4°,2.69

## CC(=O)N[C@H](C#N)Nc1cnoc1F

conformer,shape,ΔE (kcal/mol)
1,C1-C2-N4-C5 -176°; C2-N4-C5-C6 -170°; N4-C5-N8-C9 56°; C5-N8-C9-C10 91°,0.00
2,C1-C2-N4-C5 179°; C2-N4-C5-C6 -171°; N4-C5-N8-C9 54°; C5-N8-C9-C10 -83°,0.99
3,C1-C2-N4-C5 -177°; C2-N4-C5-C6 -126°; N4-C5-N8-C9 -64°; C5-N8-C9-C10 -29°,3.07
4,C1-C2-N4-C5 179°; C2-N4-C5-C6 -121°; N4-C5-N8-C9 -69°; C5-N8-C9-C10 -17°,3.12
5,C1-C2-N4-C5 -179°; C2-N4-C5-C6 66°; N4-C5-N8-C9 -173°; C5-N8-C9-C10 85°; hydrogen bond N8-H···O3 2.20 Å,3.69

## CC(=O)N[C@H](C(=O)[C@H]1CCO[C@@H]2CCCN[C@@H]21)c1ncc(C)nn1

conformer,shape,ΔE (kcal/mol)
1,C1-C2-N4-C5 172°; C2-N4-C5-C6 -61°; N4-C5-C6-O7 -34°; C5-C6-C8-C9 162°; N4-C5-C18-N19 20°,0.00
2,C1-C2-N4-C5 -178°; C2-N4-C5-C6 177°; N4-C5-C6-O7 -2°; C5-C6-C8-C9 -29°; N4-C5-C18-N19 -122°,0.92
3,C1-C2-N4-C5 173°; C2-N4-C5-C6 -56°; N4-C5-C6-O7 -48°; C5-C6-C8-C9 -9°; N4-C5-C18-N19 -172°,0.93
4,C1-C2-N4-C5 -178°; C2-N4-C5-C6 -84°; N4-C5-C6-O7 -84°; C5-C6-C8-C9 104°; N4-C5-C18-N19 -171°; hydrogen bond N16-H···O3 2.19 Å,1.98

## CC(=O)N[C@H](C(=O)NC(F)(F)F)c1cc(O)nnc1OC(F)(F)F

conformer,shape,ΔE (kcal/mol)
1,C1-C2-N4-C5 -179°; C2-N4-C5-C6 -84°; N4-C5-C6-O7 -116°; C5-C6-N8-C9 -177°; C6-N8-C9-F10 -62°; hydrogen bond N8-H···O3 1.94 Å,0.00
2,C1-C2-N4-C5 172°; C2-N4-C5-C6 -154°; N4-C5-C6-O7 10°; C5-C6-N8-C9 176°; C6-N8-C9-F10 -58°,1.38
3,C1-C2-N4-C5 -169°; C2-N4-C5-C6 -89°; N4-C5-C6-O7 -107°; C5-C6-N8-C9 -172°; C6-N8-C9-F10 177°; hydrogen bond N8-H···O3 1.91 Å,1.53
4,C1-C2-N4-C5 173°; C2-N4-C5-C6 -83°; N4-C5-C6-O7 -98°; C5-C6-N8-C9 -171°; C6-N8-C9-F10 58°; hydrogen bond N8-H···O3 2.06 Å,1.57